Computed heats of reaction (gas phase, 298.15 K, ±0.4 to 0.9 kcal/mol):

{"reaction": "CC(=O)Nc1nccs1 + C ⇌ CC + O=CNc1nccs1", "type": "exchange of groups with methane", "heat_of_reaction_kcal_per_mol": 9.5, "delta_g_kcal_per_mol": 9.4}
{"reaction": "CC(=O)Nc1nccs1 + O[N+](=O)[O-] ⇌ CC(=O)Nc1ncc([N+](=O)[O-])s1 + O", "type": "nitration of the aromatic ring with nitric acid", "heat_of_reaction_kcal_per_mol": -25.6, "delta_g_kcal_per_mol": -24.2}
{"reaction": "CC(=O)Nc1nccs1 + O[N+](=O)[O-] ⇌ CC(=O)Nc1nc([N+](=O)[O-])cs1 + O", "type": "nitration of the aromatic ring with nitric acid", "heat_of_reaction_kcal_per_mol": -27.2, "delta_g_kcal_per_mol": -25.9}
{"reaction": "CC(=O)Nc1nccs1 + ClCl ⇌ O=C(CCl)Nc1nccs1 + Cl", "type": "chlorination of a saturated carbon", "heat_of_reaction_kcal_per_mol": -25.9, "delta_g_kcal_per_mol": -24.8}
{"reaction": "CSc1ccc(-c2ccccc2)[nH]1 + ClCl ⇌ ClCSc1ccc(-c2ccccc2)[nH]1 + Cl", "type": "chlorination of a saturated carbon", "heat_of_reaction_kcal_per_mol": -28.3, "delta_g_kcal_per_mol": -27.2}
{"reaction": "CSc1ccc(-c2ccccc2)[nH]1 + ClCl ⇌ CSc1ccc(-c2cccc(Cl)c2)[nH]1 + Cl", "type": "chlorination of the aromatic ring", "heat_of_reaction_kcal_per_mol": -29.4, "delta_g_kcal_per_mol": -28.8}
{"reaction": "CSc1ccc(-c2ccccc2)[nH]1 + OO ⇌ CS(=O)c1ccc(-c2ccccc2)[nH]1 + O", "type": "oxidation of the sulfur atom with hydrogen peroxide", "heat_of_reaction_kcal_per_mol": -50.5, "delta_g_kcal_per_mol": -48.7}
{"reaction": "CSc1ccc(-c2ccccc2)[nH]1 + O[N+](=O)[O-] ⇌ CSc1ccc(-c2cccc([N+](=O)[O-])c2)[nH]1 + O", "type": "nitration of the aromatic ring with nitric acid", "heat_of_reaction_kcal_per_mol": -30.6, "delta_g_kcal_per_mol": -29.0}
{"reaction": "N#CCC(=O)CC(=O)c1ccco1 + ClCl ⇌ N#CC(Cl)C(=O)CC(=O)c1ccco1 + Cl", "type": "chlorination of a saturated carbon", "heat_of_reaction_kcal_per_mol": -20.2, "delta_g_kcal_per_mol": -19.4}
{"reaction": "N#CCC(=O)CC(=O)c1ccco1 + NO ⇌ N#CCC(CC(=O)c1ccco1)=NO + O", "type": "oxime formation", "heat_of_reaction_kcal_per_mol": -12.3, "delta_g_kcal_per_mol": -10.6}
{"reaction": "N#CCC(=O)CC(=O)c1ccco1 + [H][H] ⇌ N#CCC(=O)CC(O)c1ccco1", "type": "hydrogenation of the C=O bond", "heat_of_reaction_kcal_per_mol": -13.1, "delta_g_kcal_per_mol": -4.1}
{"reaction": "N#CCC(=O)CC(=O)c1ccco1 + O ⇌ N#CCC(=O)CC(O)(O)c1ccco1", "type": "hydration of the carbonyl group", "heat_of_reaction_kcal_per_mol": -3.7, "delta_g_kcal_per_mol": 8.0}
{"reaction": "C#CCC(=N)OCC(C)C + ClCl ⇌ C#CCC(=N)OCC(C)(C)Cl + Cl", "type": "chlorination of a saturated carbon", "heat_of_reaction_kcal_per_mol": -32.5, "delta_g_kcal_per_mol": -31.5}
{"reaction": "C#CCC(=N)OCC(C)C + C ⇌ C#CCC(=N)OCC + CCC", "type": "exchange of groups with methane", "heat_of_reaction_kcal_per_mol": 4.4, "delta_g_kcal_per_mol": 2.5}
{"reaction": "C#CCC(=N)OCC(C)C + [H][H] ⇌ C=CCC(=N)OCC(C)C", "type": "hydrogenation of the C#C bond to C=C", "heat_of_reaction_kcal_per_mol": -40.4, "delta_g_kcal_per_mol": -31.6}
{"reaction": "C#CCC(=N)OCC(C)C + ClCl ⇌ C#CC(Cl)C(=N)OCC(C)C + Cl", "type": "chlorination of a saturated carbon", "heat_of_reaction_kcal_per_mol": -22.5, "delta_g_kcal_per_mol": -21.8}
{"reaction": "C#Cc1ccc2ccc(Br)nc2c1 + Cl ⇌ C#Cc1ccc2ccc(Cl)nc2c1 + Br", "type": "exchange of bromine for chlorine", "heat_of_reaction_kcal_per_mol": 0.6, "delta_g_kcal_per_mol": 0.6}
{"reaction": "C#Cc1ccc2ccc(Br)nc2c1 + O[N+](=O)[O-] ⇌ C#Cc1cc([N+](=O)[O-])c2ccc(Br)nc2c1 + O", "type": "nitration of the aromatic ring with nitric acid", "heat_of_reaction_kcal_per_mol": -25.3, "delta_g_kcal_per_mol": -23.9}
{"reaction": "C#Cc1ccc2ccc(Br)nc2c1 + O[N+](=O)[O-] ⇌ C#Cc1ccc2c([N+](=O)[O-])cc(Br)nc2c1 + O", "type": "nitration of the aromatic ring with nitric acid", "heat_of_reaction_kcal_per_mol": -23.4, "delta_g_kcal_per_mol": -22.1}
{"reaction": "C#Cc1ccc2ccc(Br)nc2c1 + [H][H] ⇌ C=Cc1ccc2ccc(Br)nc2c1", "type": "hydrogenation of the C#C bond to C=C", "heat_of_reaction_kcal_per_mol": -41.8, "delta_g_kcal_per_mol": -32.9}
{"reaction": "ClCCCCc1ccccc1 + O[N+](=O)[O-] ⇌ O=[N+]([O-])c1ccc(CCCCCl)cc1 + O", "type": "nitration of the aromatic ring with nitric acid", "heat_of_reaction_kcal_per_mol": -30.8, "delta_g_kcal_per_mol": -29.2}
{"reaction": "ClCCCCc1ccccc1 + C ⇌ CCCCCl + Cc1ccccc1", "type": "exchange of groups with methane", "heat_of_reaction_kcal_per_mol": 3.1, "delta_g_kcal_per_mol": -0.1}
{"reaction": "ClCCCCc1ccccc1 + ClCl ⇌ ClCCCCc1ccccc1Cl + Cl", "type": "chlorination of the aromatic ring", "heat_of_reaction_kcal_per_mol": -30.0, "delta_g_kcal_per_mol": -29.3}
{"reaction": "ClCCCCc1ccccc1 + ClCl ⇌ ClCCCCc1cccc(Cl)c1 + Cl", "type": "chlorination of the aromatic ring", "heat_of_reaction_kcal_per_mol": -29.5, "delta_g_kcal_per_mol": -28.5}
{"reaction": "OOCC=C[SiH3] + C ⇌ CC=C[SiH3] + COO", "type": "exchange of groups with methane", "heat_of_reaction_kcal_per_mol": 3.6, "delta_g_kcal_per_mol": 1.2}
{"reaction": "OOCC=C[SiH3] + O ⇌ OOCC(O)C[SiH3]", "type": "addition of water to the C=C bond", "heat_of_reaction_kcal_per_mol": -12.3, "delta_g_kcal_per_mol": -1.3}
{"reaction": "OOCC=C[SiH3] + C ⇌ C=C[SiH3] + CCOO", "type": "exchange of groups with methane", "heat_of_reaction_kcal_per_mol": 4.1, "delta_g_kcal_per_mol": 1.8}
{"reaction": "OOCC=C[SiH3] + [H][H] ⇌ OOCCC[SiH3]", "type": "hydrogenation of the C=C bond", "heat_of_reaction_kcal_per_mol": -29.5, "delta_g_kcal_per_mol": -21.4}
{"reaction": "CC(=O)OC(C)CBr ⇌ C=C(C)OC(C)=O + Br", "type": "loss of hydrogen bromide", "heat_of_reaction_kcal_per_mol": 17.0, "delta_g_kcal_per_mol": 5.9}
{"reaction": "CC(=O)OC(C)CBr + N ⇌ CC(=O)OC(C)CN + Br", "type": "exchange of bromine for amino", "heat_of_reaction_kcal_per_mol": 4.1, "delta_g_kcal_per_mol": 4.3}
{"reaction": "CC(=O)OC(C)CBr + ClCl ⇌ CC(=O)OC(C)C(Cl)Br + Cl", "type": "chlorination of a saturated carbon", "heat_of_reaction_kcal_per_mol": -25.9, "delta_g_kcal_per_mol": -25.3}
{"reaction": "CC(=O)OC(C)CBr + ClCl ⇌ CC(CBr)OC(=O)CCl + Cl", "type": "chlorination of a saturated carbon", "heat_of_reaction_kcal_per_mol": -22.9, "delta_g_kcal_per_mol": -21.9}
{"reaction": "NCC=CO + C ⇌ C=CO + CCN", "type": "exchange of groups with methane", "heat_of_reaction_kcal_per_mol": 8.0, "delta_g_kcal_per_mol": 5.6}
{"reaction": "NCC=CO + C ⇌ CC=CO + CN", "type": "exchange of groups with methane", "heat_of_reaction_kcal_per_mol": 8.8, "delta_g_kcal_per_mol": 5.6}
{"reaction": "NCC=CO + O ⇌ NCC(O)CO", "type": "addition of water to the C=C bond", "heat_of_reaction_kcal_per_mol": -7.2, "delta_g_kcal_per_mol": 4.4}
{"reaction": "NCC=CO + C=CC=C ⇌ NCC1CC=CCC1O", "type": "Diels-Alder reaction with 1,3-butadiene", "heat_of_reaction_kcal_per_mol": -37.0, "delta_g_kcal_per_mol": -22.4}
{"reaction": "NCC1CC1N + ClCl ⇌ NCC1(Cl)CC1N + Cl", "type": "chlorination of a saturated carbon", "heat_of_reaction_kcal_per_mol": -31.0, "delta_g_kcal_per_mol": -30.2}
{"reaction": "NCC1CC1N + ClCl ⇌ NC(Cl)C1CC1N + Cl", "type": "chlorination of a saturated carbon", "heat_of_reaction_kcal_per_mol": -37.2, "delta_g_kcal_per_mol": -35.7}
{"reaction": "NCC1CC1N + [H][H] ⇌ CC(N)CCN", "type": "opening of the three-membered ring with hydrogen", "heat_of_reaction_kcal_per_mol": -36.7, "delta_g_kcal_per_mol": -28.3}
{"reaction": "NCC1CC1N + C ⇌ CC1CC1N + CN", "type": "exchange of groups with methane", "heat_of_reaction_kcal_per_mol": 4.9, "delta_g_kcal_per_mol": 3.0}
{"reaction": "COCN(C)C=COC(F)(F)F + [H][H] ⇌ COCN(C)CCOC(F)(F)F", "type": "hydrogenation of the C=C bond", "heat_of_reaction_kcal_per_mol": -25.5, "delta_g_kcal_per_mol": -16.4}
{"reaction": "COCN(C)C=COC(F)(F)F + Cl ⇌ COCN(C)CC(Cl)OC(F)(F)F", "type": "addition of hydrogen chloride to the C=C bond", "heat_of_reaction_kcal_per_mol": -10.9, "delta_g_kcal_per_mol": 0.0}
{"reaction": "COCN(C)C=COC(F)(F)F + C=CC=C ⇌ COCN(C)C1CC=CCC1OC(F)(F)F", "type": "Diels-Alder reaction with 1,3-butadiene", "heat_of_reaction_kcal_per_mol": -37.5, "delta_g_kcal_per_mol": -22.0}
{"reaction": "COCN(C)C=COC(F)(F)F + ClCl ⇌ COCN(C=COC(F)(F)F)CCl + Cl", "type": "chlorination of a saturated carbon", "heat_of_reaction_kcal_per_mol": -30.6, "delta_g_kcal_per_mol": -29.9}
{"reaction": "CP(C)c1c[nH]c(=O)nc1N + ClCl ⇌ CP(CCl)c1c[nH]c(=O)nc1N + Cl", "type": "chlorination of a saturated carbon", "heat_of_reaction_kcal_per_mol": -27.4, "delta_g_kcal_per_mol": -26.3}
{"reaction": "CP(C)c1c[nH]c(=O)nc1N + ClCl ⇌ CP(C)c1c(N)nc(=O)[nH]c1Cl + Cl", "type": "chlorination of the aromatic ring", "heat_of_reaction_kcal_per_mol": -27.3, "delta_g_kcal_per_mol": -26.7}
{"reaction": "CP(C)c1c[nH]c(=O)nc1N + O[N+](=O)[O-] ⇌ CP(C)c1c(N)nc(=O)[nH]c1[N+](=O)[O-] + O", "type": "nitration of the aromatic ring with nitric acid", "heat_of_reaction_kcal_per_mol": -20.7, "delta_g_kcal_per_mol": -18.9}